Electron affinities of radicals, calculated (isolated molecules, 298.15 K, ±1.9 kJ/mol):

radical: anion, electron affinity (kJ/mol)
Nc1csc(N[O])c1: Nc1csc(N[O-])c1, 108
Nc1csc([N]O)c1: Nc1csc([N-]O)c1, 117
[NH]c1csc(NO)c1: [NH-]c1csc(NO)c1, 140
CCC1CC(O)C[CH]C1=O: CCC1CC(O)C[CH-]C1=O, 171
CC[C]1CC(O)CCC1=O: CC[C-]1CC(O)CCC1=O, 174
C=CC1C[C](C(N)=O)CCC1=O: C=CC1C[C-](C(N)=O)CCC1=O, 177
C=CC1CC(C(N)=O)C[CH]C1=O: C=CC1CC(C(N)=O)C[CH-]C1=O, 181
O=C([CH]S)CF: O=C([CH-]S)CF, 186
C=C[C]1CC(C(N)=O)CCC1=O: C=C[C-]1CC(C(N)=O)CCC1=O, 194
O=C([CH]F)CS: O=C([CH-]F)CS, 211
CCC1CC([O])CCC1=O: CCC1CC([O-])CCC1=O, 235
O=[N+]([O-])CC=NC[S]: O=[N+]([O-])CC=NC[S-], 259
O=C(CF)C[S]: O=C(CF)C[S-], 259
Oc1ccc([S])nn1: Oc1ccc([S-])nn1, 268
[O]c1ccc(S)nn1: [O-]c1ccc(S)nn1, 292
C=CC1CC(C([NH])=O)CCC1=O: C=CC1CC(C([NH-])=O)CCC1=O, 320
CSC1=Nc2ccc(C#N)cc2[N]1: CSc1nc2ccc(C#N)cc2[n-]1, 350